Conformers, calculated (isolated molecules, atoms numbered as in the SMILES, hydrogens last, ±0.1 kcal/mol)

**C/C(=C/c1ccc([N+](=O)[O-])cc1)CO**

conformer	shape	energy above the lowest (kcal/mol)
1	C2-C3-C4-C5 -40°; C6-C7-N8-O9 178°; C1-C2-C13-O14 -81°; C2-C13-O14-H25 167°	0.00
2	C2-C3-C4-C5 137°; C6-C7-N8-O9 1°; C1-C2-C13-O14 48°; C2-C13-O14-H25 68°	0.56

**C/C(=C\c1ccc([N+](=O)[O-])cc1)CO**

conformer	shape	energy above the lowest (kcal/mol)
1	C2-C3-C4-C5 143°; C6-C7-N8-O9 -1°; C1-C2-C13-O14 -61°; C2-C13-O14-H25 -63°	0.00
2	C2-C3-C4-C5 -144°; C6-C7-N8-O9 1°; C1-C2-C13-O14 -175°; C2-C13-O14-H25 67°	0.02
3	C2-C3-C4-C5 -139°; C6-C7-N8-O9 1°; C1-C2-C13-O14 -56°; C2-C13-O14-H25 171°	0.91
4	C2-C3-C4-C5 40°; C6-C7-N8-O9 0°; C1-C2-C13-O14 -59°; C2-C13-O14-H25 76°	1.35
5	C2-C3-C4-C5 -90°; C6-C7-N8-O9 -1°; C1-C2-C13-O14 179°; C2-C13-O14-H25 179°	2.04

**C[C@H](Br)CC#N**

conformer	shape	energy above the lowest (kcal/mol)
1	C1-C2-C4-C5 -63°	0.00
2	C1-C2-C4-C5 55°	0.75
3	C1-C2-C4-C5 -174°	1.06

12
C[C@H](Br)CC#N conformer 1, 0.00 kcal/mol
C -0.563 -0.825 0.986
C 0.637 -0.290 0.239
Br 2.025 0.234 1.507
C 0.317 0.931 -0.619
C -0.638 0.580 -1.672
N -1.392 0.266 -2.491
H -0.292 -1.693 1.581
H -1.335 -1.118 0.272
H -0.971 -0.063 1.648
H 1.100 -1.062 -0.370
H 1.221 1.322 -1.082
H -0.111 1.718 0.001

12
C[C@H](Br)CC#N conformer 2, 0.75 kcal/mol
C 1.220 -0.685 0.179
C 0.304 0.454 0.564
Br -0.572 0.054 2.263
C -0.755 0.766 -0.488
C -1.563 -0.400 -0.842
N -2.182 -1.332 -1.135
H 1.726 -0.442 -0.758
H 1.970 -0.851 0.947
H 0.653 -1.604 0.039
H 0.866 1.362 0.763
H -0.253 1.117 -1.392
H -1.415 1.559 -0.140

12
C[C@H](Br)CC#N conformer 3, 1.06 kcal/mol
C 0.181 -1.373 0.830
C -0.026 0.100 0.555
Br -1.763 0.657 1.248
C 0.043 0.406 -0.935
C -0.012 1.836 -1.233
N -0.034 2.968 -1.465
H 0.100 -1.582 1.893
H 1.174 -1.672 0.490
H -0.563 -1.968 0.303
H 0.690 0.710 1.098
H -0.772 -0.097 -1.455
H 0.983 0.013 -1.329

**C=C[C@H]1CC[C@H]1OC(C)=O**

conformer	shape	energy above the lowest (kcal/mol)
1	C1-C2-C3-C4 141°; C5-C6-O7-C8 176°; C6-O7-C8-C9 -177°	0.00
2	C1-C2-C3-C4 1°; C5-C6-O7-C8 -178°; C6-O7-C8-C9 -177°	0.88
3	C1-C2-C3-C4 130°; C5-C6-O7-C8 -78°; C6-O7-C8-C9 178°	1.20
4	C1-C2-C3-C4 126°; C5-C6-O7-C8 -82°; C6-O7-C8-C9 -179°	1.67

**C=C[C@H]1CC[C@@H]1OC(C)=O**

conformer	shape	energy above the lowest (kcal/mol)
1	C1-C2-C3-C4 129°; C5-C6-O7-C8 79°; C6-O7-C8-C9 -180°	0.00
2	C1-C2-C3-C4 128°; C5-C6-O7-C8 78°; C6-O7-C8-C9 180°	0.00
3	C1-C2-C3-C4 122°; C5-C6-O7-C8 166°; C6-O7-C8-C9 179°	0.33

**N#CCc1cc(OC(=O)n2nc(C(N)=O)nc2Cl)n(B(O)O)n1**

conformer	shape	energy above the lowest (kcal/mol)
1	C2-C3-C4-C5 -45°; C5-C6-O7-C8 -36°; C6-O7-C8-O9 21°; O7-C8-N10-N11 16°; N11-C12-C13-N14 4°; hydrogen bond O21-H···N11 2.08 Å; hydrogen bond O22-H···N23 2.25 Å	0.00
2	C2-C3-C4-C5 -46°; C5-C6-O7-C8 111°; C6-O7-C8-O9 -6°; O7-C8-N10-N11 0°; N11-C12-C13-N14 -180°; hydrogen bond O22-H···N23 2.25 Å	0.19
3	C2-C3-C4-C5 34°; C5-C6-O7-C8 -110°; C6-O7-C8-O9 7°; O7-C8-N10-N11 1°; N11-C12-C13-N14 0°; hydrogen bond O21-H···N23 2.25 Å	0.91
4	C2-C3-C4-C5 33°; C5-C6-O7-C8 -111°; C6-O7-C8-O9 12°; O7-C8-N10-N11 -168°; N11-C12-C13-N14 1°; hydrogen bond O21-H···N23 2.26 Å	1.84
5	C2-C3-C4-C5 -45°; C5-C6-O7-C8 -11°; C6-O7-C8-O9 4°; O7-C8-N10-N11 3°; N11-C12-C13-N14 179°	1.87